Computed conformers of CS(=O)(=O)[C@@H]1COC(=O)[C@H]1C(F)F (isolated molecules, atoms numbered as in the SMILES, hydrogens last, ±0.1 kcal/mol):

conformer: shape | energy above the lowest (kcal/mol)
1: C1-S2-C5-C6 -165°; C8-C10-C11-F12 72° | 0.00
2: C1-S2-C5-C6 56°; C8-C10-C11-F12 62° | 1.18
3: C1-S2-C5-C6 -72°; C8-C10-C11-F12 -180° | 2.05
4: C1-S2-C5-C6 57°; C8-C10-C11-F12 -61° | 3.05